## Enthalpies of isomers, computed (isolated molecules, 298.15 K)

### C3H4F3NO2 (±1.7 kJ/mol)

isomer	enthalpy above the lowest of these (kJ/mol)
O=C(O)[C@H](NF)C(F)F	215
NCC(=O)OC(F)(F)F	0

### C13H18 (±1 kJ/mol)

isomer	enthalpy above the lowest of these (kJ/mol)
CCC/C=C\CCc1ccccc1	4
CCC/C=C/CCc1ccccc1	0

### C5H6Cl2O (±0.8 kJ/mol)

isomer	enthalpy above the lowest of these (kJ/mol)
O=C1[C@@H](Cl)CC[C@H]1Cl	4
O=C1[C@H](Cl)CC[C@H]1Cl	0

### C15H27N3O3S2 (±4 kJ/mol)

isomer	enthalpy above the lowest of these (kJ/mol)
CS[C@]1(O)COC[C@]2(CO[C@]34CNCC[C@H]3CCS4)NCN[C@@H]21	137
C[C@H](N1OCC[C@H](CN)[C@@H]2CCO[C@H]21)[C@@]12CNO[C@@H]1SCSC2	450
CS(=O)(=O)[C@H]1CCCC[C@H]1NC(=O)N[C@@]1(N)[C@H](S)[C@H]2CCC[C@H]21	0
CC(C)(C)[C@H]1CCCC[C@H]([C@H](O)Nc2cnsc2S(N)(=O)=O)C1	67